Computed electron affinities of radicals (gas phase, 298.15 K, ±0.03 eV)

radical: anion, electron affinity (eV)
- O=C(O)[CH]NS(=O)(=O)c1cccc(O)c1: O=C(O)[CH-]NS(=O)(=O)c1cccc(O)c1, 2.289
- [CH2]C(=O)c1nncs1: [CH2-]C(=O)c1nncs1, 2.540
- [O]c1cccc(S(=O)(=O)NCC(=O)O)c1: O=C(O)CNS(=O)(=O)c1cccc([O-])c1, 3.173
- [C]#CCCC(F)C1CO1: [C-]#CCCC(F)C1CO1, 3.237
- O=C(O)C[N]S(=O)(=O)c1cccc(O)c1: O=C(O)C[N-]S(=O)(=O)c1cccc(O)c1, 4.062
- [O]C(=O)CNS(=O)(=O)c1cccc(O)c1: O=C([O-])CNS(=O)(=O)c1cccc(O)c1, 4.590